## Computed bond lengths and angles (gas phase, atoms numbered as in the SMILES, hydrogens last)

### CC[C@@H]1CCC[C@@H]([C@H](C)C/C=N/c2ccns2)C1

| bond | length (Å) |
| --- | --- |
| C1-C2 | 1.523 |
| C2-C3 | 1.532 |
| C3-C4 | 1.530 |
| C4-C5 | 1.524 |
| C5-C6 | 1.526 |
| C6-C7 | 1.530 |
| C7-C8 | 1.538 |
| C8-C9 | 1.527 |
| C8-C10 | 1.545 |
| C10-C11 | 1.490 |
| C11=N12 | 1.278 |
| N12-C13 | 1.393 |
| C13:C14 | 1.372 |
| C14:C15 | 1.413 |
| C15:N16 | 1.320 |
| N16:S17 | 1.648 |
| C7-C18 | 1.532 |
| C18-C3 | 1.532 |
| S17:C13 | 1.727 |

| angle | value (degrees) |
| --- | --- |
| C1-C2-C3 | 113.7 |
| C2-C3-C4 | 113.5 |
| C2-C3-C18 | 111.2 |
| C4-C3-C18 | 109.6 |
| C3-C4-C5 | 111.7 |
| C4-C5-C6 | 111.2 |
| C5-C6-C7 | 112.2 |
| C6-C7-C8 | 111.7 |
| C6-C7-C18 | 109.1 |
| C8-C7-C18 | 112.2 |
| C7-C8-C9 | 112.0 |
| C7-C8-C10 | 112.8 |
| C9-C8-C10 | 109.3 |
| C8-C10-C11 | 112.2 |

### CC[C@@H]1CCC[C@H]([C@@H](C)C/C=N/c2ccns2)C1

| bond | length (Å) |
| --- | --- |
| C1-C2 | 1.523 |
| C2-C3 | 1.526 |
| C3-C4 | 1.527 |
| C4-C5 | 1.525 |
| C5-C6 | 1.525 |
| C6-C7 | 1.527 |
| C7-C8 | 1.537 |
| C8-C9 | 1.525 |
| C8-C10 | 1.538 |
| C10-C11 | 1.488 |
| C11=N12 | 1.277 |
| N12-C13 | 1.393 |
| C13:C14 | 1.372 |
| C14:C15 | 1.413 |
| C15:N16 | 1.321 |
| N16:S17 | 1.647 |
| C7-C18 | 1.527 |
| C18-C3 | 1.527 |
| S17:C13 | 1.725 |

| angle | value (degrees) |
| --- | --- |
| C1-C2-C3 | 114.3 |
| C2-C3-C4 | 112.6 |
| C2-C3-C18 | 110.5 |
| C4-C3-C18 | 109.6 |
| C3-C4-C5 | 111.9 |
| C4-C5-C6 | 111.8 |
| C5-C6-C7 | 110.5 |
| C6-C7-C8 | 114.4 |
| C6-C7-C18 | 109.9 |
| C8-C7-C18 | 112.2 |
| C7-C8-C9 | 114.0 |
| C7-C8-C10 | 111.9 |
| C9-C8-C10 | 109.1 |
| C8-C10-C11 | 111.8 |

### O=C(Nc1cccnc1)[C@@H]1CCCCS1

| bond | length (Å) |
| --- | --- |
| O1=C2 | 1.215 |
| C2-N3 | 1.365 |
| N3-C4 | 1.402 |
| C4:C5 | 1.392 |
| C5:C6 | 1.389 |
| C6:C7 | 1.387 |
| C7:N8 | 1.337 |
| N8:C9 | 1.327 |
| C2-C10 | 1.527 |
| C10-C11 | 1.519 |
| C11-C12 | 1.526 |
| C12-C13 | 1.525 |
| C13-C14 | 1.521 |
| C14-S15 | 1.808 |
| C9:C4 | 1.399 |
| S15-C10 | 1.820 |

| angle | value (degrees) |
| --- | --- |
| O1-C2-N3 | 124.3 |
| O1-C2-C10 | 121.8 |
| N3-C2-C10 | 113.9 |
| C2-N3-C4 | 127.8 |
| N3-C4-C5 | 124.6 |
| N3-C4-C9 | 117.1 |
| C5-C4-C9 | 118.3 |
| C4-C5-C6 | 117.5 |
| C5-C6-C7 | 119.9 |
| C6-C7-N8 | 122.9 |
| C7-N8-C9 | 117.2 |
| N8-C9-C4 | 124.1 |
| C2-C10-C11 | 111.9 |
| C2-C10-S15 | 110.1 |

### NC(=O)CC(O)(O)c1ccc(Cl)cc1

| bond | length (Å) |
| --- | --- |
| N1-C2 | 1.350 |
| C2=O3 | 1.224 |
| C2-C4 | 1.513 |
| C4-C5 | 1.533 |
| C5-O6 | 1.417 |
| C5-O7 | 1.391 |
| C5-C8 | 1.517 |
| C8:C9 | 1.393 |
| C9:C10 | 1.389 |
| C10:C11 | 1.388 |
| C11-Cl12 | 1.732 |
| C11:C13 | 1.388 |
| C13:C14 | 1.390 |
| C14:C8 | 1.392 |

| angle | value (degrees) |
| --- | --- |
| N1-C2-O3 | 122.0 |
| N1-C2-C4 | 116.4 |
| O3-C2-C4 | 121.6 |
| C2-C4-C5 | 110.4 |
| C4-C5-O6 | 104.4 |
| C4-C5-O7 | 111.6 |
| C4-C5-C8 | 110.4 |
| O6-C5-O7 | 111.1 |
| O6-C5-C8 | 111.1 |
| O7-C5-C8 | 108.2 |
| C5-C8-C9 | 119.9 |
| C5-C8-C14 | 120.8 |
| C9-C8-C14 | 119.3 |
| C8-C9-C10 | 120.7 |

### CSCOc1cccc(N(C)C)c1

| bond | length (Å) |
| --- | --- |
| C1-S2 | 1.801 |
| S2-C3 | 1.801 |
| C3-O4 | 1.408 |
| O4-C5 | 1.370 |
| C5:C6 | 1.389 |
| C6:C7 | 1.393 |
| C7:C8 | 1.383 |
| C8:C9 | 1.408 |
| C9-N10 | 1.391 |
| N10-C11 | 1.448 |
| N10-C12 | 1.449 |
| C9:C13 | 1.399 |
| C13:C5 | 1.392 |

| angle | value (degrees) |
| --- | --- |
| C1-S2-C3 | 98.1 |
| S2-C3-O4 | 114.9 |
| C3-O4-C5 | 118.3 |
| O4-C5-C6 | 124.6 |
| O4-C5-C13 | 114.1 |
| C6-C5-C13 | 121.3 |
| C5-C6-C7 | 117.6 |
| C6-C7-C8 | 122.2 |
| C7-C8-C9 | 120.1 |
| C8-C9-N10 | 121.2 |
| C8-C9-C13 | 117.9 |
| N10-C9-C13 | 120.9 |
| C9-N10-C11 | 117.4 |
| C9-N10-C12 | 117.5 |

### CC(=O)O[C@@H]1CC[C@@H](C(C)(C)C)C1=O

| bond | length (Å) |
| --- | --- |
| C1-C2 | 1.497 |
| C2=O3 | 1.202 |
| C2-O4 | 1.356 |
| O4-C5 | 1.414 |
| C5-C6 | 1.515 |
| C6-C7 | 1.535 |
| C7-C8 | 1.541 |
| C8-C9 | 1.545 |
| C9-C10 | 1.528 |
| C9-C11 | 1.528 |
| C9-C12 | 1.529 |
| C8-C13 | 1.526 |
| C13=O14 | 1.205 |
| C13-C5 | 1.525 |

| angle | value (degrees) |
| --- | --- |
| C1-C2-O3 | 125.9 |
| C1-C2-O4 | 110.5 |
| O3-C2-O4 | 123.5 |
| C2-O4-C5 | 115.3 |
| O4-C5-C6 | 113.4 |
| O4-C5-C13 | 111.7 |
| C6-C5-C13 | 102.6 |
| C5-C6-C7 | 101.6 |
| C6-C7-C8 | 105.3 |
| C7-C8-C9 | 116.3 |
| C7-C8-C13 | 103.5 |
| C9-C8-C13 | 113.9 |
| C8-C9-C10 | 109.5 |
| C8-C9-C11 | 108.9 |